Dissociation curves (calculated, gas phase, molecules kept rigid in the shapes that they have in contact, zero with the same shapes far apart, ±0.004 eV)

**C#CCC and COC (dimethyl ether), C···O**

distance (Å): energy (eV)
2.92: -0.048
3.12: -0.118
3.32: -0.133
3.52: -0.125
3.72: -0.108
4.02: -0.081
4.32: -0.059
4.82: -0.035
5.32: -0.021
6.32: -0.009
7.32: -0.005
9.32: -0.001

**CC(C)(C)C[SiH3] and CBr (bromomethane), H···Br**

2.72: -0.069
2.92: -0.110
3.12: -0.119
3.32: -0.113
3.52: -0.101
3.82: -0.079
4.12: -0.060
4.62: -0.037
5.12: -0.023
6.12: -0.010
7.12: -0.005
9.12: -0.002

**c1cc[nH+]cc1 (pyridinium) and O=C=O (carbon dioxide), H···O**

1.50: -0.100
1.70: -0.273
1.90: -0.310
2.10: -0.292
2.30: -0.256
2.60: -0.202
2.90: -0.159
3.40: -0.109
3.90: -0.079
4.90: -0.046
5.90: -0.030
7.90: -0.016

**CP(C)CCBr and CSC (dimethyl sulfide), Br···S**

3.48: -0.168
3.68: -0.217
3.88: -0.228
4.08: -0.220
4.28: -0.202
4.58: -0.170
4.88: -0.139
5.38: -0.094
5.88: -0.062
6.88: -0.026
7.88: -0.012
9.88: -0.004

**C=NCCO and Nc1ccccc1 (aniline), N···H**

1.70: -0.207
1.90: -0.349
2.10: -0.382
2.30: -0.363
2.50: -0.322
2.80: -0.253
3.10: -0.191
3.60: -0.115
4.10: -0.068
5.10: -0.026
6.10: -0.011
8.10: -0.004

**C=NCF and CC(=O)O (acetic acid), N···H**

1.42: -0.127
1.62: -0.414
1.82: -0.475
2.02: -0.443
2.22: -0.379
2.52: -0.280
2.82: -0.199
3.32: -0.113
3.82: -0.066
4.82: -0.025
5.82: -0.011
7.82: -0.003